## Conformers, computed (gas phase, atoms numbered as in the SMILES, hydrogens last, ±0.4 kJ/mol)

### C[C@@H](CC(F)(F)F)c1cccc(B(O)O)c1

conformer: shape, ΔE (kJ/mol)
- 1: C1-C2-C3-C4 -63°; C2-C3-C4-F5 72°; C1-C2-C8-C9 -56°; C11-C12-B13-O14 -173°; C12-B13-O14-H26 -179°, 0.00
- 2: C1-C2-C3-C4 -169°; C2-C3-C4-F5 -67°; C1-C2-C8-C9 119°; C11-C12-B13-O14 1°; C12-B13-O14-H26 -180°, 7.40
- 3: C1-C2-C3-C4 -63°; C2-C3-C4-F5 -168°; C1-C2-C8-C9 124°; C11-C12-B13-O14 179°; C12-B13-O14-H26 -180°, 7.53
- 4: C1-C2-C3-C4 -170°; C2-C3-C4-F5 -68°; C1-C2-C8-C9 -61°; C11-C12-B13-O14 1°; C12-B13-O14-H26 -180°, 8.23

### C=CCOCOC(F)(F)F

- 1: C1-C2-C3-O4 -120°; C2-C3-O4-C5 70°; C3-O4-C5-O6 68°; O4-C5-O6-C7 78°; C5-O6-C7-F8 175°, 0.00
- 2: C1-C2-C3-O4 2°; C2-C3-O4-C5 179°; C3-O4-C5-O6 69°; O4-C5-O6-C7 81°; C5-O6-C7-F8 -64°, 2.44
- 3: C1-C2-C3-O4 124°; C2-C3-O4-C5 179°; C3-O4-C5-O6 -67°; O4-C5-O6-C7 -76°; C5-O6-C7-F8 67°, 2.97
- 4: C1-C2-C3-O4 130°; C2-C3-O4-C5 -70°; C3-O4-C5-O6 80°; O4-C5-O6-C7 73°; C5-O6-C7-F8 169°, 5.89
- 5: C1-C2-C3-O4 1°; C2-C3-O4-C5 -168°; C3-O4-C5-O6 -69°; O4-C5-O6-C7 -176°; C5-O6-C7-F8 180°, 7.26

### C[C@@H]1CCCC[C@@](N)(/C=N\[C@@H]2CNCCN(C)[C@@H]2P(C)C)C1

- 1: C6-C7-N8-H35 66°; C6-C7-C9-N10 180°; C9-N10-C11-C12 -105°; N16-C18-P19-C20 58°, 0.00
- 2: C6-C7-N8-H35 -67°; C6-C7-C9-N10 66°; C9-N10-C11-C12 -117°; N16-C18-P19-C20 164°, 9.56
- 3: C6-C7-N8-H35 -65°; C6-C7-C9-N10 -143°; C9-N10-C11-C12 -83°; N16-C18-P19-C20 173°, 11.49
- 4: C6-C7-N8-H35 49°; C6-C7-C9-N10 -172°; C9-N10-C11-C12 -118°; N16-C18-P19-C20 153°, 13.76
- 5: C6-C7-N8-H35 180°; C6-C7-C9-N10 51°; C9-N10-C11-C12 -101°; N16-C18-P19-C20 -42°, 16.75